**Calculated bond dissociation enthalpies (isolated molecules, 298.15 K, machine-learned potential, ±2 kJ/mol)**

**C=CCCC(=S)C(N)=O**

bond: radicals formed | bond dissociation enthalpy (kJ/mol)
C-C: [CH2]C=C + [CH2]C(=S)C(N)=O | 232
C-H: C=CC[CH]C(=S)C(N)=O + [H] | 336
C-C: C=CCC[C]=S + N[C]=O | 342
C-N: C=CCCC(=S)[C]=O + [NH2] | 345
C-H: C=C[CH]CC(=S)C(N)=O + [H] | 355
C-C: [CH2]CC=C + NC(=O)[C]=S | 365
C-C: [CH]=C + [CH2]CC(=S)C(N)=O | 420
C-H: C=[C]CCC(=S)C(N)=O + [H] | 453
C-H: [CH]=CCCC(=S)C(N)=O + [H] | 467
N-H: C=CCCC(=S)C([NH])=O + [H] | 477

**C=CCCC(=S)CCO**

C-C: [CH2]C=C + [CH2]C(=S)CCO | 244
C-C: [CH2]C(=S)CCC=C + [CH2]O | 294
C-H: C=CC[CH]C(=S)CCO + [H] | 343
C-H: C=CCCC(=S)[CH]CO + [H] | 351
C-C: [CH2]CC=C + OCC[C]=S | 354
C-H: C=C[CH]CC(=S)CCO + [H] | 355
C-C: C=CCC[C]=S + [CH2]CO | 362
C-H: C=CCCC(=S)C[CH]O + [H] | 394
C-O: [CH2]CC(=S)CCC=C + [OH] | 404
C-C: [CH]=C + [CH2]CC(=S)CCO | 420
O-H: C=CCCC(=S)CC[O] + [H] | 449
C-H: C=[C]CCC(=S)CCO + [H] | 452
C-H: [CH]=CCCC(=S)CCO + [H] | 465

**C=CCCC=S**

C-C: [CH2]C=C + [CH2]C=S | 230
C-H: C=CC[CH]C=S + [H] | 329
C-C: [CH2]CC=C + [CH]=S | 355
C-H: C=C[CH]CC=S + [H] | 356
C-H: C=CCC[C]=S + [H] | 383
C-C: [CH]=C + [CH2]CC=S | 420
C-H: C=[C]CCC=S + [H] | 451
C-H: [CH]=CCCC=S + [H] | 464